Geometry and vibrations of CC(C)CC(=O)NCOC(=O)N1CC[C@@H](C=O)NC1, C12H21N3O4 (calculated, isolated molecules, Å, at the energy minimum)

Vibrational wavenumbers, cm⁻¹: 21, 28, 35, 43, 56, 75, 80, 105, 112, 133, 160, 189, 221, 236, 262, 283, 306, 320, 356, 377, 385, 397, 418, 428, 445, 494, 510, 555, 581, 624, 643, 685, 707, 740, 770, 787, 796, 831, 850, 888, 895, 907, 935, 937, 956, 976, 986, 1001, 1021, 1054, 1074, 1087, 1089, 1119, 1154, 1155, 1172, 1180, 1197, 1203, 1229, 1252, 1273, 1284, 1305, 1323, 1326, 1342, 1363, 1370, 1376, 1385, 1388, 1404, 1407, 1413, 1422, 1431, 1471, 1475, 1483, 1485, 1492, 1494, 1498, 1503, 1511, 1514, 1516, 1541, 1751, 1760, 1780, 2949, 3018, 3028, 3028, 3036, 3051, 3052, 3055, 3067, 3090, 3098, 3101, 3106, 3113, 3114, 3119, 3157, 3183, 3196, 3541, 3639
Zero-point energy: 214.9 kcal/mol
Entropy at 298.15 K (vibrations below 60 cm^-1 counted as 60): 605.6 J/(mol K)
Rotational constants (GHz): 0.554, 0.233, 0.192

40
CC(C)CC(=O)NCOC(=O)N1CC[C@@H](C=O)NC1 C12H21N3O4
H 0.0026 0.1772 3.1562
H 0.2015 -0.2492 -2.1867
H 3.1860 -0.2785 0.5747
C 2.7141 0.4742 1.2145
O -1.6639 0.6277 1.6879
C -0.5513 -2.5100 -3.5890
O 4.4196 1.9320 2.1077
C -2.2767 -1.5176 -2.0654
C 0.1694 -1.1679 -1.5958
H -3.4730 1.4296 1.1067
H 1.1286 -0.8119 1.3891
C 0.8116 0.7187 2.6833
C -2.6461 -1.2457 -0.6260
H 3.0628 2.1992 -0.0290
H -1.2837 -3.2123 -3.9864
H 1.3993 1.2225 3.4536
H -2.5598 0.7790 -0.9627
H 1.6438 1.2443 -0.4832
C 1.3101 2.5577 1.1778
C 3.8061 0.8964 2.1833
C -0.9202 1.6378 1.1819
O -2.7457 -2.1372 0.1957
C 2.2132 1.6395 0.3600
H -2.3221 -0.6045 -2.6640
H -3.4430 -0.2946 1.6196
H -3.0083 -2.2201 -2.4653
N 0.2697 1.7643 1.8233
C -2.9469 0.4824 1.0516
O -1.2987 2.3463 0.2686
H -0.0558 -0.8930 -0.5640
H 1.8833 3.0589 1.9585
N 1.6788 -0.2104 1.9875
C -0.8752 -2.1289 -2.1519
H 1.1629 -1.6169 -1.6201
H -0.8829 -3.0297 -1.5350
H 0.4330 -2.9731 -3.6561
H 0.8360 3.3084 0.5546
H 4.0096 0.1595 2.9797
H -0.5489 -1.6262 -4.2299
N -2.8397 0.0718 -0.3054